Computed effects of one substituent (isolated molecules, 298.15 K, machine-learned potential, ±0.6 kcal/mol)

Deprotonation enthalpy

substituent: molecule | product | deprotonation enthalpy (kcal/mol)
- bromo: O=C(NCBr)NCCc1ccccc1 | O=C([N-]CCc1ccccc1)NCBr | 345.8
- carbamoyl: NC(=O)CNC(=O)NCCc1ccccc1 | NC(=O)CNC(=O)[N-]CCc1ccccc1 | 347.7
- hydroxymethyl: O=C(NCCO)NCCc1ccccc1 | O=C([N-]CCc1ccccc1)NCCO | 349.9
- ethynyl: C#CCNC(=O)NCCc1ccccc1 | C#CCNC(=O)[N-]CCc1ccccc1 | 354.1
- amino: NCNC(=O)NCCc1ccccc1 | NCNC(=O)[N-]CCc1ccccc1 | 354.8
- aminomethyl: NCCNC(=O)NCCc1ccccc1 | NCCNC(=O)[N-]CCc1ccccc1 | 355.1
- ethyl: CCCNC(=O)NCCc1ccccc1 | CCCNC(=O)[N-]CCc1ccccc1 | 357.8
- H: CNC(=O)NCCc1ccccc1 | CNC(=O)[N-]CCc1ccccc1 | 358.5

Imine formation with methylamine with CN

substituent: molecule | product | reaction enthalpy (kcal/mol)
- cyano: N#CC(=O)CCC(=O)O | CN=C(C#N)CCC(=O)O + O | -8.0
- carboxy: O=C(O)CCC(=O)C(=O)O | CN=C(CCC(=O)O)C(=O)O + O | -5.9
- ethynyl: C#CC(=O)CCC(=O)O | C#CC(CCC(=O)O)=NC + O | -5.8
- H: O=CCCC(=O)O | CN=CCCC(=O)O + O | -4.9
- dimethylphosphino: CP(C)C(=O)CCC(=O)O | CN=C(CCC(=O)O)P(C)C + O | -0.2
- cyanomethyl: N#CCC(=O)CCC(=O)O | CN=C(CC#N)CCC(=O)O + O | 0.0
- propargyl: C#CCC(=O)CCC(=O)O | C#CCC(CCC(=O)O)=NC + O | 0.3
- oxiranyl: O=C(O)CCC(=O)C1CO1 | CN=C(CCC(=O)O)C1CO1 + O | 1.0